Conformers (calculated, isolated molecules, atoms numbered as in the SMILES, hydrogens last, machine-learned potential, ±0.004 eV)

**C=C[C@@H](CC)S/C=C/c1ccc(N)cc1**

conformer: shape, relative energy (eV)
1: C1-C2-C3-C4 127°; C2-C3-C4-C5 -65°; C2-C3-S6-C7 62°; C3-S6-C7-C8 141°; C7-C8-C9-C10 167°, 0.000
2: C1-C2-C3-C4 -11°; C2-C3-C4-C5 -172°; C2-C3-S6-C7 -66°; C3-S6-C7-C8 -145°; C7-C8-C9-C10 2°, 0.016
3: C1-C2-C3-C4 127°; C2-C3-C4-C5 -173°; C2-C3-S6-C7 64°; C3-S6-C7-C8 142°; C7-C8-C9-C10 168°, 0.018
4: C1-C2-C3-C4 -8°; C2-C3-C4-C5 -170°; C2-C3-S6-C7 -56°; C3-S6-C7-C8 156°; C7-C8-C9-C10 170°, 0.071
5: C1-C2-C3-C4 -8°; C2-C3-C4-C5 -172°; C2-C3-S6-C7 -59°; C3-S6-C7-C8 139°; C7-C8-C9-C10 -21°, 0.075

**C[C@@H]1CCSC[C@@H](SCc2n[nH]c3cccc(S)c23)CC1**

1: C6-C7-S8-C9 -64°; C7-S8-C9-C10 -47°; S8-C9-C10-N11 107°; C16-C17-S18-H39 -142°, 0.000
2: C6-C7-S8-C9 -90°; C7-S8-C9-C10 54°; S8-C9-C10-N11 -105°; C16-C17-S18-H39 137°, 0.006
3: C6-C7-S8-C9 -160°; C7-S8-C9-C10 58°; S8-C9-C10-N11 -107°; C16-C17-S18-H39 139°, 0.008
4: C6-C7-S8-C9 -62°; C7-S8-C9-C10 -51°; S8-C9-C10-N11 106°; C16-C17-S18-H39 -140°, 0.029
5: C6-C7-S8-C9 -72°; C7-S8-C9-C10 -41°; S8-C9-C10-N11 109°; C16-C17-S18-H39 -142°, 0.064